## Reaction thermochemistry (computed, isolated molecules, 298.15 K, from a machine-learned potential, ±0.04 eV)

reaction	reaction enthalpy (eV)
O=C(C=CC(O)[N+](=O)[O-])CO + C = CC(=O)C=CC(O)[N+](=O)[O-] + CO	0.272
O=C(C=CC(O)[N+](=O)[O-])CO + BrBr = O=C(CO)C(Br)C(Br)C(O)[N+](=O)[O-]	-1.048
O=C(C=CC(O)[N+](=O)[O-])CO + O = O=[N+]([O-])C(O)C=CC(O)(O)CO	-0.257
O=C(C=CC(O)[N+](=O)[O-])CO + NO = O=[N+]([O-])C(O)C=CC(CO)=NO + O	-0.439
O=C(C=CC(O)[N+](=O)[O-])CO + Br = O=C(CO)C(Br)CC(O)[N+](=O)[O-]	-0.702
O=C(C=CC(O)[N+](=O)[O-])CO + C=CC=C = O=C(CO)C1CC=CCC1C(O)[N+](=O)[O-]	-1.821
O=C(C=CC(O)[N+](=O)[O-])CO + Br = O=C(CO)CC(Br)C(O)[N+](=O)[O-]	-0.725
O=C(C=CC(O)[N+](=O)[O-])CO + ClCl = O=C(C=CC(O)(Cl)[N+](=O)[O-])CO + Cl	-1.202
O=C(C=CC(O)c1ccc(Cl)cc1)C1CCC1 + O[N+](=O)[O-] = O=C(C=CC(O)c1ccc(Cl)cc1[N+](=O)[O-])C1CCC1 + O	-1.187
O=C(C=CC(O)c1ccc(Cl)cc1)C1CCC1 + Cl = O=C(CC(Cl)C(O)c1ccc(Cl)cc1)C1CCC1	-0.674
O=C(C=CC(O)c1ccc(Cl)cc1)C1CCC1 + [H][H] = CCCCC(=O)C=CC(O)c1ccc(Cl)cc1	-1.504
O=C(C=CC(O)c1ccc(Cl)cc1)C1CCC1 + Br = O=C(C(Br)CC(O)c1ccc(Cl)cc1)C1CCC1	-0.714
O=C(C=CC(O)c1ccc(Cl)cc1)C1CCC1 + [H][H] = OC(C=CC(O)C1CCC1)c1ccc(Cl)cc1	-0.526
O=C(C=CC(O)c1ccc(Cl)cc1)C1CCC1 + O[N+](=O)[O-] = O=C(C=CC(O)c1ccc(Cl)c([N+](=O)[O-])c1)C1CCC1 + O	-1.036
O=C(C=CC(O)c1ccc(Cl)cc1)C1CCC1 + ClCl = O=C(C=CC(O)c1ccc(Cl)cc1Cl)C1CCC1 + Cl	-1.243
O=C(C=CC(O)c1ccc(Cl)cc1)C1CCC1 + C = Cc1ccc(Cl)cc1 + O=C(C=CCO)C1CCC1	0.245
O=C(C=CC(O)c1ccc([N+](=O)[O-])cc1)CCl + C#N = N#CC(O)(C=CC(O)c1ccc([N+](=O)[O-])cc1)CCl	-0.443
O=C(C=CC(O)c1ccc([N+](=O)[O-])cc1)CCl + ClCl = O=C(C=CC(O)c1ccc([N+](=O)[O-])cc1)C(Cl)Cl + Cl	-1.119
O=C(C=CC(O)c1ccc([N+](=O)[O-])cc1)CCl = O=C(C=CC(=O)c1ccc([N+](=O)[O-])cc1)CCl + [H][H]	0.642
O=C(C=CC(O)c1ccc([N+](=O)[O-])cc1)CCl + ClCl = O=C(C=CC(O)c1ccc([N+](=O)[O-])c(Cl)c1)CCl + Cl	-0.966
O=C(C=CC(O)c1ccc([N+](=O)[O-])cc1)CCl + 3 [H][H] = Nc1ccc(C(O)C=CC(=O)CCl)cc1 + 2 O	-4.793
O=C(C=CC(O)c1ccc([N+](=O)[O-])cc1)CCl + O = O=C(C=CC(O)c1ccc([N+](=O)[O-])cc1)CO + Cl	0.052
O=C(C=CC(O)c1ccc([N+](=O)[O-])cc1)CCl + CN = CN=C(C=CC(O)c1ccc([N+](=O)[O-])cc1)CCl + O	-0.109
O=C(C=CC(O)c1ccc([N+](=O)[O-])cc1)CCl + BrBr = O=C(CCl)C(Br)C(Br)C(O)c1ccc([N+](=O)[O-])cc1	-1.051
O=C(C=CC(O)c1ccccc1)CF + Cl = O=C(CF)C(Cl)CC(O)c1ccccc1	-0.550
O=C(C=CC(O)c1ccccc1)CF + C = CC(=O)C=CC(O)c1ccccc1 + CF	0.090
O=C(C=CC(O)c1ccccc1)CF + CO = COC(O)(C=CC(O)c1ccccc1)CF	-0.385
O=C(C=CC(O)c1ccccc1)CF + O = O=C(CF)CC(O)C(O)c1ccccc1	-0.626
O=C(C=CC(O)c1ccccc1)CF + Br = O=C(CF)C(Br)CC(O)c1ccccc1	-0.677
O=C(C=CC(O)c1ccccc1)CF + ClCl = O=C(C=CC(O)c1ccccc1Cl)CF + Cl	-1.258
O=C(C=CC(O)c1ccccc1)CF + BrBr = O=C(CF)C(Br)C(Br)C(O)c1ccccc1	-1.117
O=C(C=CC(O)c1ccccc1)CF + C=CC=C = O=C(CF)C1CC=CCC1C(O)c1ccccc1	-1.720
O=C(C=CC(O)c1cccs1)C(F)(F)F + O[N+](=O)[O-] = O=C(C=CC(O)c1sccc1[N+](=O)[O-])C(F)(F)F + O	-1.265
O=C(C=CC(O)c1cccs1)C(F)(F)F = O=C(C=CC(=O)C(F)(F)F)c1cccs1 + [H][H]	0.535
O=C(C=CC(O)c1cccs1)C(F)(F)F + C#N = N#CC(O)(C=CC(O)c1cccs1)C(F)(F)F	-0.444
O=C(C=CC(O)c1cccs1)C(F)(F)F + Br = O=C(CC(Br)C(O)c1cccs1)C(F)(F)F	-0.720
O=C(C=CC(O)c1cccs1)C(F)(F)F + BrBr = O=C(C(Br)C(Br)C(O)c1cccs1)C(F)(F)F	-0.963
O=C(C=CC(O)c1cccs1)C(F)(F)F + O = O=C(CC(O)C(O)c1cccs1)C(F)(F)F	-0.533
O=C(C=CC(O)c1cccs1)C(F)(F)F + C = C=CC(O)c1cccs1 + CC(=O)C(F)(F)F	0.239
O=C(C=CC(O)c1cccs1)C(F)(F)F + CO = COC(O)(C=CC(O)c1cccs1)C(F)(F)F	-0.505
O=C(C=CC(O)c1ccncc1)B(O)O + O = O=C(B(O)O)C(O)CC(O)c1ccncc1	-0.511
O=C(C=CC(O)c1ccncc1)B(O)O + C = Cc1ccncc1 + O=C(C=CCO)B(O)O	0.180
O=C(C=CC(O)c1ccncc1)B(O)O + O[N+](=O)[O-] = O=C(C=CC(O)c1ccncc1[N+](=O)[O-])B(O)O + O	-1.141
O=C(C=CC(O)c1ccncc1)B(O)O + CN = CN=C(C=CC(O)c1ccncc1)B(O)O + O	-0.267
O=C(C=CC(O)c1ccncc1)B(O)O + CO = COC(O)(C=CC(O)c1ccncc1)B(O)O	-0.272
O=C(C=CC(O)c1ccncc1)B(O)O + Cl = O=C(B(O)O)C(Cl)CC(O)c1ccncc1	-0.541
O=C(C=CC(O)c1ccncc1)B(O)O + Cl = O=C(CC(Cl)C(O)c1ccncc1)B(O)O	-0.696
O=C(C=CC(O)c1ccncc1)B(O)O = O=C(C=CC(=O)c1ccncc1)B(O)O + [H][H]	0.626
O=C(C=CC(O)c1ccncc1)C1CO1 + O[N+](=O)[O-] = O=C(C=CC(O)c1ccnc([N+](=O)[O-])c1)C1CO1 + O	-1.210
O=C(C=CC(O)c1ccncc1)C1CO1 + O = O=C(CC(O)C(O)c1ccncc1)C1CO1	-0.633
O=C(C=CC(O)c1ccncc1)C1CO1 + CO = COC(O)(C=CC(O)c1ccncc1)C1CO1	-0.359
O=C(C=CC(O)c1ccncc1)C1CO1 + C=CC=C = O=C(C1CO1)C1CC=CCC1C(O)c1ccncc1	-1.824
O=C(C=CC(O)c1ccncc1)C1CO1 + O = OC(C=CC(O)(O)C1CO1)c1ccncc1	-0.227
O=C(C=CC(O)c1ccncc1)C1CO1 + ClCl = O=C(C=CC(O)c1ccncc1)C1OC1Cl + Cl	-1.146
O=C(C=CC(O)c1ccncc1)C1CO1 = O=C(C=CC(=O)C1CO1)c1ccncc1 + [H][H]	0.648
O=C(C=CC(O)c1ccncc1)C1CO1 + BrBr = O=C(C1CO1)C(Br)C(Br)C(O)c1ccncc1	-1.052
O=C(C=CCO)C(F)(F)F + [H][H] = OCC=CC(O)C(F)(F)F	-0.842
O=C(C=CCO)C(F)(F)F + BrBr = O=C(C(Br)C(Br)CO)C(F)(F)F	-0.952
O=C(C=CCO)C(F)(F)F + ClCl = O=C(C=CC(O)Cl)C(F)(F)F + Cl	-1.361
O=C(C=CCO)C(F)(F)F + [H][H] = O=C(CCCO)C(F)(F)F	-1.246
O=C(C=CCO)C(F)(F)F + O = O=C(C(O)CCO)C(F)(F)F	-0.381
O=C(C=CCO)C(F)(F)F + C = CC(=O)C=CCO + FC(F)F	-0.068
O=C(C=CCO)C(F)(F)F + Cl = O=C(CC(Cl)CO)C(F)(F)F	-0.637
O=C(C=CCO)C(F)(F)F = O=CC=CC(=O)C(F)(F)F + [H][H]	0.805